Geometry, calculated (gas phase, Å, at the energy minimum)

18
C6H9NO2
H 0.471 -0.586 -1.175
C -0.770 0.616 1.857
C -0.002 1.735 -1.831
H 1.278 -3.724 0.195
C 0.300 -1.969 0.503
H -0.163 2.731 -2.230
H 1.045 1.461 -1.956
H -0.605 1.018 -2.387
N 1.063 -2.837 -0.224
H -0.302 1.489 2.307
C -0.310 0.484 0.442
O -0.220 -2.300 1.552
H -1.844 0.803 1.872
O -0.766 2.770 0.158
H -0.560 -0.279 2.428
H 1.615 -2.525 -0.999
C -0.386 1.746 -0.371
C 0.156 -0.634 -0.141

Structure: CC(=O)/C(C)=C/C(N)=O

22
C7H13NS
S -1.230 1.273 -1.530
H 1.358 -0.632 2.080
H 0.284 -0.118 -2.747
C 0.429 -0.083 1.925
H -1.803 0.669 0.743
H -0.433 -2.783 -0.216
N -1.076 -1.533 -1.858
C -0.320 -0.274 -1.856
H -1.559 -1.492 0.257
C 1.534 1.365 0.217
H 1.498 1.754 -0.800
H 1.529 2.212 0.905
C 0.349 0.442 0.496
C 0.349 -0.690 -0.523
H 2.472 0.826 0.349
H 1.341 -1.120 -0.652
C -0.972 1.190 0.268
H -0.403 -0.751 2.151
H 0.404 0.741 2.639
H -0.937 2.206 0.659
C -0.757 -1.767 -0.432
H -2.058 -1.433 -2.075

Structure: CC1(C)CS[C@@H]2NC[C@@H]21

21
C5H10BNO4
H -0.028 -3.215 1.436
O -1.874 1.043 0.816
H -3.774 -0.109 -0.046
H -1.009 1.450 0.958
H 2.694 -0.034 0.218
H 2.174 0.395 -1.408
B -1.868 0.150 -0.201
H -0.343 0.560 -1.723
C 1.863 0.365 -0.362
C -0.359 -2.335 0.893
C -0.561 -0.246 -1.017
N 0.781 -1.458 0.679
C 0.660 -0.520 -0.174
H -1.113 -1.828 1.500
O -3.041 -0.440 -0.571
H 2.455 3.453 0.116
C 1.636 1.779 0.088
H -0.793 -1.129 -1.616
H -0.835 -2.652 -0.038
O 2.665 2.576 -0.229
O 0.669 2.194 0.683

Structure: C/N=C(\CB(O)O)CC(=O)O

31
C9H10BClF3NO6
H 0.683 -0.497 4.167
H 2.319 -1.568 -1.138
B -0.827 0.628 -2.561
H -3.157 2.697 1.853
H -2.507 -0.784 0.271
F 2.856 2.006 -0.652
O 0.833 1.369 -0.220
Cl -0.114 -2.557 0.005
O 0.000 1.664 -2.827
H 0.915 -2.323 2.067
H -0.668 -1.225 3.230
C 0.363 -0.874 3.201
C -1.513 1.173 1.534
N -0.579 0.199 1.324
C 0.297 -1.008 -0.743
C 1.469 -1.152 -1.672
C -0.896 -0.108 -1.130
O 0.413 0.270 2.346
C -2.397 1.972 1.702
H 0.487 1.959 -2.055
H 1.749 -0.191 -2.098
C 0.011 0.246 0.029
F 2.138 2.237 1.350
C -2.232 -0.715 -0.787
O -2.975 -1.143 -1.642
C 2.099 1.452 0.291
H -2.226 -0.496 -3.243
O -1.608 0.176 -3.560
F 2.613 0.276 0.604
O 1.258 -1.862 2.837
H 1.196 -1.822 -2.484

Structure: C#CN(OCO)[C@@]1(OC(F)(F)F)[C@@](C)(Cl)[C@]1(C=O)B(O)O

31
C9H10BClF3NO6
C 0.756 -2.463 -0.050
F -0.124 2.597 1.070
Cl 0.865 -1.701 2.522
O -0.730 0.515 1.622
O 2.078 1.129 2.668
C 1.405 0.061 0.367
O 2.721 -0.790 -1.438
O -2.149 -0.663 -0.430
C -0.959 1.041 -1.443
F -1.210 2.192 2.887
O 2.992 1.941 0.671
C -0.996 2.020 -2.142
C 0.755 -1.234 0.819
H -1.642 -2.426 -1.384
B 2.178 1.072 1.323
F -2.202 2.060 0.990
O -2.591 -1.232 -2.657
N -0.864 -0.103 -0.710
H 1.787 0.985 -1.610
C 2.006 0.085 -1.019
H -3.328 -0.617 -2.682
H 1.528 0.437 3.047
H 1.708 -2.977 0.053
C -2.443 -1.694 -1.359
H -0.044 -3.128 0.273
H 0.622 -2.203 -1.094
H -3.359 -2.121 -0.950
H 3.437 2.541 1.275
H -1.032 2.895 -2.741
C -0.107 -0.049 0.495
C -1.061 1.829 1.626

Structure: C#CN(OCO)[C@@]1(OC(F)(F)F)[C@](C)(Cl)[C@]1(C=O)B(O)O

21
C7H12ClF
H 0.098 -1.814 0.290
H 2.374 -0.636 -1.701
F 0.579 -0.362 1.580
C 1.795 1.544 -1.431
C -1.580 -0.515 0.660
C 0.429 0.034 -0.750
Cl -2.102 -3.059 1.507
C 0.446 1.579 -0.679
C -0.105 -0.750 0.419
H -3.166 -1.043 2.029
C 1.954 0.072 -0.990
H -1.538 -1.138 2.728
H 2.562 2.250 -1.126
H 2.487 0.001 -0.044
H -0.088 -0.300 -1.652
H 1.647 1.620 -2.507
H -2.134 -0.766 -0.245
H -0.381 2.123 -1.130
H -1.730 0.549 0.861
H 0.581 1.909 0.351
C -2.130 -1.299 1.833

Structure: F[C@@H](CCCl)C1CCC1